Computed reaction energies (gas phase, 298.15 K, from a machine-learned potential, ±3 kJ/mol):

{"reaction": "CC(=O)c1cc(C(=O)O)n[nH]1 + methane, C = ethane, CC + O=Cc1cc(C(=O)O)n[nH]1", "reaction_enthalpy_kj_per_mol": 47}
{"reaction": "CC(=O)c1cc(C(=O)O)n[nH]1 + methanol, CO = COC(C)(O)c1cc(C(=O)O)n[nH]1", "reaction_enthalpy_kj_per_mol": -27}
{"reaction": "CC(=O)c1cc(C(=O)O)n[nH]1 + chlorine, ClCl = CC(=O)c1[nH]nc(C(=O)O)c1Cl + hydrogen chloride, Cl", "reaction_enthalpy_kj_per_mol": -96}
{"reaction": "CC(=O)c1cc(C(=O)O)n[nH]1 + water, O = CC(O)(O)c1cc(C(=O)O)n[nH]1", "reaction_enthalpy_kj_per_mol": -11}
{"reaction": "CC(=O)c1cc(C(C)C)n[nH]1 + hydrogen cyanide, C#N = CC(C)c1cc(C(C)(O)C#N)[nH]n1", "reaction_enthalpy_kj_per_mol": -20}
{"reaction": "CC(=O)c1cc(C(C)C)n[nH]1 + chlorine, ClCl = CC(C)c1cc(C(=O)CCl)[nH]n1 + hydrogen chloride, Cl", "reaction_enthalpy_kj_per_mol": -99}
{"reaction": "CC(=O)c1cc(C(C)C)n[nH]1 + methane, C = CC(=O)c1cc(C)n[nH]1 + propane, CCC", "reaction_enthalpy_kj_per_mol": 17}
{"reaction": "CC(=O)c1cc(C(C)C)n[nH]1 + chlorine, ClCl = CC(=O)c1[nH]nc(C(C)C)c1Cl + hydrogen chloride, Cl", "reaction_enthalpy_kj_per_mol": -110}